Calculated bond strengths (isolated molecules, 298.15 K, from a machine-learned potential, ±0.02 eV):

C=Cc1cnccc1Cc1ccccc1:

bond	radicals formed	bond dissociation enthalpy (eV)
C-C	[CH]=C + [c]1cnccc1Cc1ccccc1	5.021
C-C	C=Cc1[c]ccnc1 + [CH2]c1ccccc1	3.888
C-C	[CH2]c1ccncc1C=C + [c]1ccccc1	3.976
C-H	[CH]=Cc1cnccc1Cc1ccccc1 + [H]	4.819
C-H	C=[C]c1cnccc1Cc1ccccc1 + [H]	4.410
C-H	C=Cc1[c]nccc1Cc1ccccc1 + [H]	4.611
C-H	C=Cc1cn[c]cc1Cc1ccccc1 + [H]	4.658
C-H	C=Cc1cnc[c]c1Cc1ccccc1 + [H]	4.895
C-H	C=Cc1cnccc1[CH]c1ccccc1 + [H]	3.633
C-H	C=Cc1cnccc1Cc1[c]cccc1 + [H]	4.883
C-H	C=Cc1cnccc1Cc1c[c]ccc1 + [H]	4.876
C-H	C=Cc1cnccc1Cc1cc[c]cc1 + [H]	4.899

Cc1nonc1CO:

bond	radicals formed	bond dissociation enthalpy (eV)
C-C	[CH3] + OCc1[c]non1	4.927
C-C	Cc1[c]non1 + [CH2]O	4.648
C-O	[CH2]c1nonc1C + [OH]	3.621
C-H	[CH2]c1nonc1CO + [H]	4.050
C-H	Cc1nonc1[CH]O + [H]	3.747
O-H	Cc1nonc1C[O] + [H]	4.626

CCc1ncccc1C(C)C:

bond	radicals formed	bond dissociation enthalpy (eV)
C-C	[CH3] + [CH2]c1ncccc1C(C)C	3.438
C-C	[CH2]C + CC(C)c1[c]nccc1	4.178
C-C	CCc1[c]cccn1 + C[CH]C	4.313
C-C	C[CH]c1cccnc1CC + [CH3]	3.298
C-H	[CH2]Cc1ncccc1C(C)C + [H]	4.402
C-H	C[CH]c1ncccc1C(C)C + [H]	3.807
C-H	CCc1n[c]ccc1C(C)C + [H]	4.640
C-H	CCc1nc[c]cc1C(C)C + [H]	4.900
C-H	CCc1ncc[c]c1C(C)C + [H]	4.798
C-H	CCc1ncccc1[C](C)C + [H]	3.935
C-H	[CH2]C(C)c1cccnc1CC + [H]	4.391